Electron affinities of radicals, calculated (gas phase, 298.15 K, machine-learned potential, ±0.5 kcal/mol)

radical,anion,electron affinity (kcal/mol)
CCCB[N]C(C)=O,CCCB[N-]C(C)=O,67.3
[CH2]C(=O)NBCCC,[CH2-]C(=O)NBCCC,45.2